Computed conformers (isolated molecules, atoms numbered as in the SMILES, hydrogens last, machine-learned potential, ±0.004 eV)

**NC(=O)[C@]1(CO)CN[C@H]2S[C@@H]3CNCC[C@]3(CCc3cncs3)[C@H]21**

conformer	shape	energy above the lowest (eV)
1	H25-N1-C2-O3 -167°; N1-C2-C4-C5 21°; C2-C4-C5-O6 -65°; C4-C5-O6-H29 -157°; C15-C16-C17-C18 -43°; S10 on C11 axial; C17 on C16 axial; C24 on C16 equatorial; hydrogen bond N1-H···O6 1.94 Å	0.000
2	H25-N1-C2-O3 -9°; N1-C2-C4-C5 16°; C2-C4-C5-O6 -64°; C4-C5-O6-H29 -86°; C15-C16-C17-C18 -49°; S10 on C11 axial; C17 on C16 axial; C24 on C16 equatorial; hydrogen bond N1-H···O6 1.98 Å	0.095
3	H25-N1-C2-O3 7°; N1-C2-C4-C5 -3°; C2-C4-C5-O6 -179°; C4-C5-O6-H29 27°; C15-C16-C17-C18 -52°; S10 on C11 axial; C17 on C16 axial; C24 on C16 equatorial; hydrogen bond O6-H···N8 1.88 Å	0.100
4	H25-N1-C2-O3 -173°; N1-C2-C4-C5 33°; C2-C4-C5-O6 -68°; C4-C5-O6-H29 -87°; C15-C16-C17-C18 168°; S10 on C11 axial; C17 on C16 axial; C24 on C16 equatorial; hydrogen bond N1-H···O6 1.98 Å	0.161
5	H25-N1-C2-O3 -5°; N1-C2-C4-C5 25°; C2-C4-C5-O6 -68°; C4-C5-O6-H29 -174°; C15-C16-C17-C18 -47°; hydrogen bond N1-H···O6 1.96 Å	0.238

**NC(=O)[C@]1(CO)CN[C@H]2S[C@@H]3CNCC[C@@]3(CCc3cncs3)[C@H]21**

conformer	shape	energy above the lowest (eV)
1	H25-N1-C2-O3 8°; N1-C2-C4-C5 -3°; C2-C4-C5-O6 56°; C4-C5-O6-H29 180°; C15-C16-C17-C18 72°; S10 on C11 equatorial; C17 on C16 axial; C24 on C16 equatorial; hydrogen bond N1-H···O6 2.00 Å	0.000
2	H25-N1-C2-O3 -165°; N1-C2-C4-C5 153°; C2-C4-C5-O6 -169°; C4-C5-O6-H29 171°; C15-C16-C17-C18 45°; S10 on C11 equatorial; C17 on C16 axial; C24 on C16 equatorial; hydrogen bond N8-H···O6 2.15 Å	0.043
3	H25-N1-C2-O3 -162°; N1-C2-C4-C5 15°; C2-C4-C5-O6 -63°; C4-C5-O6-H29 -68°; C15-C16-C17-C18 47°; S10 on C11 equatorial; C17 on C16 axial; C24 on C16 equatorial; hydrogen bond N1-H···O6 1.96 Å	0.059
4	H25-N1-C2-O3 4°; N1-C2-C4-C5 167°; C2-C4-C5-O6 56°; C4-C5-O6-H29 -57°; C15-C16-C17-C18 151°; S10 on C11 equatorial; C17 on C16 axial; C24 on C16 equatorial; hydrogen bond N1-H···N8 2.01 Å; hydrogen bond O6-H···O3 1.84 Å	0.062
5	H25-N1-C2-O3 169°; N1-C2-C4-C5 175°; C2-C4-C5-O6 -62°; C4-C5-O6-H29 71°; C15-C16-C17-C18 170°; S10 on C11 equatorial; C17 on C16 axial; C24 on C16 equatorial; hydrogen bond O6-H···O3 2.09 Å	0.079

**OCC[C@H]1c2ocnc2CN[C@H]1Br**

conformer	shape	energy above the lowest (eV)
1	H14-O1-C2-C3 -176°; O1-C2-C3-C4 -54°; C2-C3-C4-C5 -177°	0.000
2	H14-O1-C2-C3 -176°; O1-C2-C3-C4 62°; C2-C3-C4-C5 80°	0.028
3	H14-O1-C2-C3 65°; O1-C2-C3-C4 176°; C2-C3-C4-C5 78°	0.086
4	H14-O1-C2-C3 174°; O1-C2-C3-C4 176°; C2-C3-C4-C5 77°	0.094